Distorted molecules, computed positions (Å), relaxed positions (Å), forces (eV/Å, ±0.009) and work on the way back, half of force times distance (eV). Atoms in the order of the SMILES, hydrogens last

Cc1ccc(CC#CCO)cc1:

Positions:
C1 -3.634 -0.056 2.007
C2 -2.269 -0.276 1.344
C3 -1.034 0.005 2.110
C4 0.193 -0.351 1.622
C5 0.334 -1.010 0.309
C6 1.703 -1.295 -0.279
C7 2.199 -0.147 -1.072
C8 2.799 0.856 -1.645
C9 3.021 1.949 -2.506
O10 2.224 2.402 -3.293
C11 -0.777 -1.185 -0.441
C12 -2.070 -0.863 0.059
H13 -4.269 0.231 1.177
H14 -4.102 -0.930 2.410
H15 -3.477 0.806 2.717
H16 -1.152 0.290 3.053
H17 0.988 -0.421 2.249
H18 1.555 -2.112 -0.884
H19 2.366 -1.600 0.565
H20 3.399 2.826 -1.734
H21 3.904 1.715 -2.893
H22 1.306 2.493 -2.926
H23 -0.774 -1.639 -1.473
H24 -2.941 -1.130 -0.498

Relaxed positions:
C1 -3.547 -0.040 1.971
C2 -2.199 -0.348 1.383
C3 -1.033 -0.161 2.123
C4 0.211 -0.479 1.592
C5 0.322 -0.995 0.304
C6 1.675 -1.315 -0.288
C7 2.226 -0.188 -1.043
C8 2.663 0.750 -1.666
C9 3.134 1.912 -2.420
O10 2.157 2.420 -3.315
C11 -0.839 -1.180 -0.441
C12 -2.082 -0.861 0.092
H13 -4.256 0.248 1.198
H14 -3.954 -0.912 2.484
H15 -3.485 0.770 2.696
H16 -1.098 0.239 3.128
H17 1.104 -0.323 2.183
H18 1.594 -2.181 -0.946
H19 2.371 -1.584 0.508
H20 3.460 2.688 -1.722
H21 3.990 1.639 -3.034
H22 1.329 2.483 -2.834
H23 -0.771 -1.572 -1.448
H24 -2.973 -1.009 -0.503

Forces:
C1 1.506 1.574 -1.159
C2 2.356 -0.783 -0.023
C3 -1.896 -2.094 -4.818
C4 -1.792 -1.737 -3.346
C5 0.647 2.028 1.938
C6 0.024 1.618 2.000
C7 3.184 4.369 -2.129
C8 -4.894 -7.015 3.962
C9 6.400 1.000 9.951
O10 -9.533 3.422 -7.113
C11 -2.202 -0.520 -1.373
C12 0.219 0.748 2.016
H13 -0.465 0.484 0.140
H14 0.196 -0.464 0.695
H15 -0.748 -1.114 -0.506
H16 -0.309 1.457 3.870
H17 2.400 0.435 1.641
H18 0.096 -1.976 -1.579
H19 -0.068 0.451 -0.808
H20 -0.483 -1.466 -0.962
H21 3.850 -0.670 -2.603
H22 1.514 -0.171 -0.561
H23 0.379 0.506 1.247
H24 -0.380 -0.083 -0.479

Work:
C1 0.099
C2 0.110
C3 0.142
C4 0.145
C5 0.006
C6 -0.026
C7 -0.077
C8 0.663
C9 0.771
O10 0.428
C11 0.067
C12 0.033
H13 0.003
H14 0.036
H15 0.028
H16 0.100
H17 0.106
H18 0.119
H19 0.026
H20 0.081
H21 0.375
H22 -0.008
H23 0.033
H24 0.002

Sum of the work: 3.263 eV. Energy above the relaxed shape: 3.165 eV

CC(C)[C@H]1C[C@@H]1/C=C/S(C)(=O)=O:

Positions:
C1 -0.518 -3.075 0.047
C2 0.892 -2.498 0.190
C3 1.710 -3.309 1.172
C4 0.856 -1.086 0.638
C5 1.931 -0.110 0.299
C6 0.606 -0.028 -0.362
C7 -0.251 1.191 -0.016
C8 -1.075 1.768 -0.886
S9 -2.137 3.096 -0.305
C10 -1.486 4.489 -1.101
O11 -1.927 3.228 1.129
O12 -3.432 2.849 -0.855
H13 -0.443 -4.102 -0.310
H14 -1.021 -3.037 0.981
H15 -1.106 -2.469 -0.646
H16 1.365 -2.515 -0.760
H17 2.724 -2.930 1.322
H18 1.787 -4.400 0.816
H19 1.294 -3.333 2.154
H20 0.366 -0.878 1.582
H21 2.236 0.661 1.030
H22 2.782 -0.476 -0.258
H23 0.564 -0.307 -1.427
H24 -0.240 1.480 1.010
H25 -1.231 1.477 -1.923
H26 -2.163 5.338 -0.772
H27 -1.479 4.371 -2.146
H28 -0.454 4.703 -0.721

Relaxed positions:
C1 -0.512 -3.068 0.048
C2 0.892 -2.498 0.204
C3 1.718 -3.328 1.180
C4 0.835 -1.060 0.653
C5 1.938 -0.118 0.313
C6 0.593 0.020 -0.378
C7 -0.260 1.153 -0.024
C8 -1.089 1.773 -0.867
S9 -2.125 3.057 -0.292
C10 -1.476 4.502 -1.076
O11 -1.933 3.205 1.121
O12 -3.438 2.834 -0.826
H13 -0.481 -4.098 -0.308
H14 -1.032 -3.062 1.008
H15 -1.101 -2.480 -0.655
H16 1.388 -2.517 -0.773
H17 2.725 -2.924 1.286
H18 1.798 -4.362 0.846
H19 1.251 -3.330 2.166
H20 0.347 -0.900 1.609
H21 2.207 0.649 1.025
H22 2.753 -0.495 -0.288
H23 0.546 -0.311 -1.407
H24 -0.230 1.501 1.004
H25 -1.218 1.499 -1.906
H26 -2.122 5.322 -0.773
H27 -1.516 4.370 -2.154
H28 -0.459 4.666 -0.732

Forces:
C1 0.727 0.355 -0.898
C2 -0.421 -0.337 1.068
C3 0.883 -1.967 -0.887
C4 -0.483 0.690 0.744
C5 1.442 0.209 0.788
C6 -1.255 2.231 -1.369
C7 0.635 -2.199 -0.979
C8 -0.571 0.845 0.323
S9 1.065 -1.565 0.996
C10 0.478 2.201 2.030
O11 -0.334 0.095 -1.308
O12 -0.454 0.106 0.042
H13 -0.258 0.016 0.027
H14 -0.464 -0.181 0.952
H15 0.053 -0.181 -0.107
H16 0.545 -0.109 -1.008
H17 -0.046 0.021 -0.372
H18 -0.024 1.514 0.542
H19 -0.687 0.013 0.654
H20 -0.021 -0.303 0.129
H21 -0.494 -0.518 -0.438
H22 -0.120 -0.053 -0.215
H23 -0.006 0.016 0.619
H24 0.012 0.470 0.538
H25 0.142 0.033 0.252
H26 0.767 -0.909 -0.580
H27 -0.174 -0.184 -1.246
H28 -0.937 -0.307 -0.300

Work:
C1 0.003
C2 0.007
C3 0.019
C4 0.020
C5 0.010
C6 0.073
C7 0.043
C8 0.009
S9 0.043
C10 0.042
O11 0.005
O12 0.001
H13 0.005
H14 0.018
H15 0.002
H16 0.013
H17 0.007
H18 0.037
H19 0.019
H20 0.005
H21 0.011
H22 0.005
H23 0.006
H24 0.003
H25 0.003
H26 0.023
H27 0.008
H28 0.010

Sum of the work: 0.451 eV. Energy above the relaxed shape: 0.456 eV